Isomers, computed (gas phase, 298.15 K)

**C8H10O4 (±0.2 kcal/mol)**

isomer,relative enthalpy (kcal/mol)
C=CCC(=O)/C=C(\O)OC(C)=O,0.0
C=CCC(=O)/C=C(/O)OC(C)=O,9.0

**C5H10N2 (±0.3 kcal/mol)**

isomer,relative enthalpy (kcal/mol)
C[C@@H](N)CCC#N,0.0
N/C=C/C=C/CN,21.6
C#CCNCCN,48.9
C=CNNC1CC1,59.5

**C9H8N2O (±0.5 kcal/mol)**

isomer,relative enthalpy (kcal/mol)
NC(=O)c1ccc2cc[nH]c2c1,0.0
N#C[C@@H](C(N)=O)c1ccccc1,12.2
CC(=O)n1ccc2ncccc21,13.0
COc1ccnc2cnccc12,29.0
OCc1ccc2cnncc2c1,43.8
NC(=O)C=C=Cc1ccncc1,43.9
C#Cc1ccnc(NC(C)=O)c1,43.9
ONc1ccc2cnccc2c1,52.0
N#Cc1ccc(C/C=N/O)cc1,60.1
N#C/C(Cc1ccccc1)=N\O,63.5
N#C[C@@H](Cc1ccccc1)N=O,80.5

**C8H15N (±0.4 kcal/mol)**

isomer,relative enthalpy (kcal/mol)
C=CCC/C(CC)=N/C,0.0
C/N=C(\C)CC1CCC1,2.8